Computed heats of reaction (isolated molecules, 298.15 K, from a machine-learned potential, ±0.6 kcal/mol)

reaction,ΔH (kcal/mol)
CC(S)CCS(C)(=O)=O + C -> CC + CS(=O)(=O)CCCS,4.2
CCC(C)C=[N+]=[N-] + O -> CCC(C)CO + N#N,-56.6
CCC(C)CCBr + C -> CC + CC(C)CCBr,2.0
CCC(C)CCC#N + C -> CC + CCCCCC#N,3.5
CCC(C)CCC(=O)O + ClCl -> CCC(C)(Cl)CCC(=O)O + Cl,-34.0
CCC(C)CCC(C)=O + NO -> CCC(C)CCC(C)=NO + O,-11.0
CCC(C)CCC(C)C + C -> CCC + CCCC(C)CC,4.1
CCC(C)CCCl + C -> CCCC + CCCCl,3.5
CCC(C)CCF + C -> CC + CCCCCF,2.7
CCC(C)CCSC + C -> CC + CCCCCSC,3.6
CCC(C)N[N+](=O)[O-] + C -> CC + CCCN[N+](=O)[O-],5.3
CCC(C)OOC + C -> CC + COOC(C)C,2.4